## Calculated geometry of CS(=O)(=O)[C@H](CN)CBr, C4H10BrNO2S (isolated molecules, Å, at the energy minimum)

Rotational constants (GHz): 1.804, 0.512, 0.457

19
C4H10BrNO2S
H 1.280 2.069 -0.052
H -1.753 -0.316 1.086
H -1.378 1.414 1.363
H 0.973 0.886 1.246
H -2.907 0.962 0.563
O -1.853 -0.119 -1.755
C -1.863 0.695 0.708
H -0.195 -1.814 -1.056
O -1.035 2.176 -1.258
Br 3.199 0.523 0.241
H 1.551 -1.704 -0.857
H 1.262 -1.523 1.445
H 0.901 0.350 -1.766
C 1.316 1.022 0.225
C 0.594 -1.338 -0.477
C 0.540 0.163 -0.751
N 0.391 -1.634 0.941
H 0.120 -2.601 1.052
S -1.144 0.789 -0.900